## Proton affinities (calculated, gas phase, 298.15 K, machine-learned potential, ±0.5 kcal/mol)

### OCCc1ccnnc1

ion formed,atom,proton affinity (kcal/mol)
OCCc1ccn[nH+]c1,N,226.8
OCCc1cc[nH+]nc1,N,226.4
[OH2+]CCc1ccnnc1,O,182.1

### COc1c[nH]c(OC)c1

ion formed,atom,proton affinity (kcal/mol)
COc1cc([OH+]C)c[nH]1,O,193.7
COc1c[nH]c([OH+]C)c1,O,183.2

### CC(=O)c1cc(Br)on1

ion formed,atom,proton affinity (kcal/mol)
CC(=O)c1cc(Br)o[nH+]1,N,198.5
CC(=[OH+])c1cc(Br)on1,O,192.4

### C=O

ion formed,atom,proton affinity (kcal/mol)
C=[OH+],O,169.7

### Nc1nnccc1CNC1CCCCCC1

ion formed,atom,proton affinity (kcal/mol)
Nc1[nH+]nccc1CNC1CCCCCC1,N,236.1
Nc1n[nH+]ccc1CNC1CCCCCC1,N,235.1
Nc1nnccc1C[NH2+]C1CCCCCC1,N,226.9
[NH3+]c1nnccc1CNC1CCCCCC1,N,219.6

### CS(=O)(=O)c1ccc2ccc(Cl)cc2n1

ion formed,atom,proton affinity (kcal/mol)
CS(=O)(=O)c1ccc2ccc(Cl)cc2[nH+]1,N,218.1
CS(=O)(=[OH+])c1ccc2ccc(Cl)cc2n1,O,202.4